Computed conformers of CC(=O)n1nc(C)nc1/C=N\OCO (isolated molecules, atoms numbered as in the SMILES, hydrogens last, ±0.4 kJ/mol)

| conformer | shape | energy above the lowest (kJ/mol) |
| --- | --- | --- |
| 1 | C1-C2-N4-N5 -15°; N8-C9-C10-N11 118°; C10-N11-O12-C13 161°; N11-O12-C13-O14 -94°; O12-C13-O14-H24 58° | 0.0 |
| 2 | C1-C2-N4-N5 -13°; N8-C9-C10-N11 129°; C10-N11-O12-C13 162°; N11-O12-C13-O14 -67°; O12-C13-O14-H24 -43°; hydrogen bond O14-H···O3 2.11 Å | 0.0 |
| 3 | C1-C2-N4-N5 16°; N8-C9-C10-N11 -125°; C10-N11-O12-C13 -179°; N11-O12-C13-O14 -71°; O12-C13-O14-H24 70° | 0.6 |